## Reaction thermochemistry, computed (gas phase, 298.15 K, ±2 to 5 kJ/mol)

reaction	type	heat of reaction (kJ/mol)	ΔG (kJ/mol)	log10 K
C#CNNC1(O)c2nc(Nc3nnc(Cl)s3)sc2C1(F)C(O)O + hydrogen chloride, Cl = C#CNNC1(O)c2nc(Nc3nnc(Cl)s3)sc2C1(F)C(O)Cl + water, O	reverse of the exchange of chlorine for hydroxyl	-10.0	-11.5	2.0
C#CNNC1(O)c2nc(Nc3nnc(Cl)s3)sc2C1(F)C(O)(Cl)Cl + hydrogen chloride, Cl = C#CNNC1(O)c2nc(Nc3nnc(Cl)s3)sc2C1(F)C(O)Cl + chlorine, ClCl	reverse of the chlorination of a saturated carbon	92.0	91.8	-16.1
C=CNNC1(O)c2nc(Nc3nnc(Cl)s3)sc2C1(F)C(O)Cl = C#CNNC1(O)c2nc(Nc3nnc(Cl)s3)sc2C1(F)C(O)Cl + hydrogen, [H][H]	reverse of the hydrogenation of the C#C bond to C=C	194.8	156.4	-27.4
C#CNNC1(O)c2nc(Nc3nnc(Cl)s3)sc2C1(C)F + OCCl = C#CNNC1(O)c2nc(Nc3nnc(Cl)s3)sc2C1(F)C(O)Cl + methane, C	reverse of the exchange of groups with methane	-28.4	-13.9	2.4
C#CNNC1(O)c2nc(Nc3nnc(Cl)s3)sc2C1(F)C(=O)Cl + hydrogen, [H][H] = C#CNNC1(O)c2nc(Nc3nnc(Cl)s3)sc2C1(F)C(O)Cl	reverse of the loss of hydrogen from the alcohol	-79.2	-39.2	6.9
OCCC1CCSC1 = C=CC1CCSC1 + water, O	reverse of the addition of water to the C=C bond	34.4	-12.2	2.1
C=CC1(Cl)CCSC1 + hydrogen chloride, Cl = C=CC1CCSC1 + chlorine, ClCl	reverse of the chlorination of a saturated carbon	128.5	123.6	-21.7
C1=CCC(C2CCSC2)CC1 = C=CC1CCSC1 + 1,3-butadiene, C=CC=C	reverse of the Diels-Alder reaction with 1,3-butadiene	164.1	101.8	-17.8
CC(Cl)C1CCSC1 = C=CC1CCSC1 + hydrogen chloride, Cl	reverse of the addition of hydrogen chloride to the C=C bond	72.6	26.7	-4.7
C=CC1CCSC1Cl + hydrogen chloride, Cl = C=CC1CCSC1 + chlorine, ClCl	reverse of the chlorination of a saturated carbon	123.5	120.4	-21.1
BrCCC1CCSC1 = C=CC1CCSC1 + hydrogen bromide, Br	reverse of the addition of hydrogen bromide to the C=C bond	70.7	24.8	-4.4
ClCCC1CCSC1 = C=CC1CCSC1 + hydrogen chloride, Cl	reverse of the addition of hydrogen chloride to the C=C bond	61.4	16.1	-2.8
ethylene, C=C + CC1CCSC1 = C=CC1CCSC1 + methane, C	reverse of the exchange of groups with methane	-20.7	-17.8	3.1